Calculated effects of one substituent (isolated molecules)

**Length of the C-C bond**

substituent	molecule	length of the C-C bond (Å)
acetyl	CC(=O)COC(=O)COS(C)(=O)=O	1.512
H	COC(=O)COS(C)(=O)=O	1.512
vinyl	C=CCOC(=O)COS(C)(=O)=O	1.514
ethynyl	C#CCOC(=O)COS(C)(=O)=O	1.512
hydroxymethyl	CS(=O)(=O)OCC(=O)OCCO	1.515
methoxy	COCOC(=O)COS(C)(=O)=O	1.514
benzyl	CS(=O)(=O)OCC(=O)OCCc1ccccc1	1.513
cyclopropyl	CS(=O)(=O)OCC(=O)OCC1CC1	1.513

**Length of the C=C bond**

substituent	molecule	length of the C=C bond (Å)
H	CC(O)=C=O	1.321
trifluoromethoxy	O=C=C(O)COC(F)(F)F	1.326
isopropyl	CC(C)CC(O)=C=O	1.321
4-pyridyl	O=C=C(O)Cc1ccncc1	1.322
trifluoromethyl	O=C=C(O)CC(F)(F)F	1.324
fluoro	O=C=C(O)CF	1.326
cyclobutyl	O=C=C(O)CC1CCC1	1.321
methyl	CCC(O)=C=O	1.321